Reaction enthalpies from bond strengths (calculated, isolated molecules, 298.15 K, bond dissociation enthalpies in kcal/mol, ±0.5 kcal/mol):

C#CCC=NC(C)=O + OO -> CC(=O)N=CCO + C#CO
Broken: C-C in C#CCC=NC(C)=O 112.1, O-O in OO 50.1
Formed: C-O in CC(=O)N=CCO 83.9, C-O in C#CO 122.4
ΔH = 162.2 - 206.3 = -44.1 kcal/mol

C=CC=NC(=O)CBr + OO -> C=CC=NC(=O)O + OCBr
Broken: C-C in C=CC=NC(=O)CBr 60.8, O-O in OO 50.1
Formed: C-O in C=CC=NC(=O)O 84.6, C-O in OCBr 95.0
ΔH = 110.9 - 179.6 = -68.7 kcal/mol

C=CCC=NC(C)=O + O -> CC(=O)N=CCO + C=C
Broken: C-C in C=CCC=NC(C)=O 88.6, O-H in O 118.6
Formed: C-O in CC(=O)N=CCO 83.9, C-H in C=C 110.5
ΔH = 207.2 - 194.4 = 12.8 kcal/mol

C=CCCC(=O)N=C + Cl -> C=CCl + C=NC(=O)CC
Broken: C-C in C=CCCC(=O)N=C 100.4, Cl-H in Cl 103.0
Formed: C-Cl in C=CCl 94.6, C-H in C=NC(=O)CC 100.5
ΔH = 203.4 - 195.1 = 8.3 kcal/mol